Bonds broken and formed (computed, isolated molecules, 298.15 K, bond dissociation enthalpies in kJ/mol, ±2 kJ/mol)

CC(=O)CCCCCS + C → CCCCCS + CC(C)=O
Broken: C-C in CC(=O)CCCCCS 356, C-H in C 438
Formed: C-C in CCCCCS 374, C-H in CC(C)=O 403
ΔH = 794 - 777 = 17 kJ/mol

CC(=O)CCCCC[N+](=O)[O-] + CCl → C[N+](=O)[O-] + CC(=O)CCCCCCl
Broken: N-C in CC(=O)CCCCC[N+](=O)[O-] 264, C-Cl in CCl 350
Formed: N-C in C[N+](=O)[O-] 253, C-Cl in CC(=O)CCCCCCl 357
ΔH = 614 - 610 = 4 kJ/mol